Calculated reaction enthalpies from bond strengths (gas phase, 298.15 K, bond dissociation enthalpies in kJ/mol, ±3 kJ/mol)

Cc1cccc(C(=O)CC(=O)O)c1 + chlorine (ClCl) -> Cc1cccc(C(=O)C(Cl)C(=O)O)c1 + hydrogen chloride (Cl)
Broken: C-H in Cc1cccc(C(=O)CC(=O)O)c1 382.1, Cl-Cl in chlorine (ClCl) 242.0
Formed: C-Cl in Cc1cccc(C(=O)C(Cl)C(=O)O)c1 284.3, H-Cl in hydrogen chloride (Cl) 431.1
ΔH = 624.1 - 715.4 = -91.3 kJ/mol

Fc1ccc(CC=C=CC2CC2)cc1 + ammonia (N) -> Nc1ccc(F)cc1 + CC=C=CC1CC1
Broken: C-C in Fc1ccc(CC=C=CC2CC2)cc1 381.6, N-H in ammonia (N) 448.6
Formed: C-N in Nc1ccc(F)cc1 434.2, C-H in CC=C=CC1CC1 371.7
ΔH = 830.2 - 805.9 = 24.3 kJ/mol

CSc1cccc(SC)n1 + chlorine (ClCl) -> CSc1cc(Cl)cc(SC)n1 + hydrogen chloride (Cl)
Broken: C-H in CSc1cccc(SC)n1 469.2, Cl-Cl in chlorine (ClCl) 242.0
Formed: C-Cl in CSc1cc(Cl)cc(SC)n1 402.1, H-Cl in hydrogen chloride (Cl) 431.1
ΔH = 711.2 - 833.2 = -122.0 kJ/mol